**Isomers of C8H12ClF4NOS (computed, isolated molecules, 298.15 K, ±0.011 eV)**

| isomer | enthalpy above the lowest of these (eV) |
| --- | --- |
| CC(C)([C@H](F)Cl)[C@@]1(OC(F)(F)F)CNCS1 | 0.000 |
| CC(C)([C@H](F)Cl)[C@]1(OC(F)(F)F)CNCS1 | 0.000 |